Calculated reaction thermochemistry (gas phase, 298.15 K, ±0.6 kcal/mol):

| reaction | type | ΔH (kcal/mol) |
| --- | --- | --- |
| Oc1nc(C2CC2)c[nH]1 + ClCl → Oc1nc(C2CC2)c(Cl)[nH]1 + Cl | chlorination of the aromatic ring | -25.6 |
| Oc1nc(C2CC2)c[nH]1 + [H][H] → CC(C)c1c[nH]c(O)n1 | opening of the three-membered ring with hydrogen | -38.1 |
| Oc1nc(C2CC2)c[nH]1 + O[N+](=O)[O-] → O=[N+]([O-])c1[nH]c(O)nc1C1CC1 + O | nitration of the aromatic ring with nitric acid | -32.6 |
| Oc1nc(C2CC2)c[nH]1 + ClCl → Oc1nc(C2(Cl)CC2)c[nH]1 + Cl | chlorination of a saturated carbon | -27.9 |